# Bond strengths (calculated, isolated molecules, 298.15 K, from a machine-learned potential, ±0.02 eV)

## O=C1CC(S)CN1S

bond	radicals formed	bond dissociation enthalpy (eV)
C-H	O=C1[CH]C(S)CN1S + hydrogen atom, [H]	4.124
C-H	O=C1CC(S)[CH]N1S + hydrogen atom, [H]	4.045
C-H	O=C1C[C](S)CN1S + hydrogen atom, [H]	4.018
S-H	O=C1CC([S])CN1S + hydrogen atom, [H]	3.807
S-H	O=C1CC(S)CN1[S] + hydrogen atom, [H]	3.257
C-S	O=C1C[CH]CN1S + sulfanyl radical, [SH]	3.134
N-S	O=C1CC(S)C[N]1 + sulfanyl radical, [SH]	3.091

## O=C1CC(S)CN1[N+](=O)[O-]

bond	radicals formed	bond dissociation enthalpy (eV)
C-H	O=C1CC(S)[CH]N1[N+](=O)[O-] + hydrogen atom, [H]	4.100
C-H	O=C1[CH]C(S)CN1[N+](=O)[O-] + hydrogen atom, [H]	4.067
C-H	O=C1C[C](S)CN1[N+](=O)[O-] + hydrogen atom, [H]	4.030
S-H	O=C1CC([S])CN1[N+](=O)[O-] + hydrogen atom, [H]	3.820
C-S	O=C1C[CH]CN1[N+](=O)[O-] + sulfanyl radical, [SH]	3.124
N-N	O=C1CC(S)C[N]1 + O=[N+][O-]	1.999

## O=C1CC(S)CN1c1ccccc1

bond	radicals formed	bond dissociation enthalpy (eV)
C-H	O=C1CC(S)CN1c1cc[c]cc1 + hydrogen atom, [H]	4.918
C-H	O=C1CC(S)CN1c1c[c]ccc1 + hydrogen atom, [H]	4.883
C-H	O=C1CC(S)CN1c1[c]cccc1 + hydrogen atom, [H]	4.861
C-N	O=C1CC(S)C[N]1 + phenyl radical, [c]1ccccc1	4.729
C-H	O=C1[CH]C(S)CN1c1ccccc1 + hydrogen atom, [H]	4.071
C-H	O=C1C[C](S)CN1c1ccccc1 + hydrogen atom, [H]	4.021
C-H	O=C1CC(S)[CH]N1c1ccccc1 + hydrogen atom, [H]	3.980
S-H	O=C1CC([S])CN1c1ccccc1 + hydrogen atom, [H]	3.803
C-S	O=C1C[CH]CN1c1ccccc1 + sulfanyl radical, [SH]	3.134